**Reaction energies, computed (isolated molecules, 298.15 K, ±0.02 to 0.05 eV)**

reaction: type, heat of reaction (eV), ΔG (eV), log10 K
CS(=O)(=O)C(NC(=O)c1ccccc1)C(N)=O + O (water) ⇌ CS(=O)(=O)C(NC(=O)c1ccccc1)C(=O)O + N (ammonia): hydrolysis of the C(=O)-N bond, 0.270, 0.273, -4.6
CS(=O)(=O)C(NC(=O)c1ccccc1)C(N)=O + ClCl (chlorine) ⇌ CS(=O)(=O)C(Cl)(NC(=O)c1ccccc1)C(N)=O + Cl (hydrogen chloride): chlorination of a saturated carbon, -0.906, -0.861, 14.6
CS(=O)(=O)C(NC(=O)c1ccccc1)C(N)=O + ClCl (chlorine) ⇌ NC(=O)C(NC(=O)c1ccccc1)S(=O)(=O)CCl + Cl (hydrogen chloride): chlorination of a saturated carbon, -0.872, -0.854, 14.4
CS(=O)(=O)C(NC(=O)c1ccccc1)C(N)=O + ClCl (chlorine) ⇌ CS(=O)(=O)C(NC(=O)c1ccccc1Cl)C(N)=O + Cl (hydrogen chloride): chlorination of the aromatic ring, -0.943, -0.928, 15.7
COC(C)(O)CC(=O)O + C (methane) ⇌ CC (ethane) + COC(O)CC(=O)O: exchange of groups with methane, 0.314, 0.258, -4.4
COC(C)(O)CC(=O)O + CO (methanol) ⇌ COC(=O)CC(C)(O)OC + O (water): esterification with methanol, -0.230, -0.170, 2.9
COC(C)(O)CC(=O)O ⇌ COC(C)=CC(=O)O + O (water): loss of water, 0.563, 0.044, -0.7
COC(C)(O)CC(=O)O ⇌ COC(C)(C)O + O=C=O (carbon dioxide): loss of carbon dioxide, -0.229, -0.704, 11.9
CC#CC(=S)Cc1ccc([N+](=O)[O-])cc1 + 3 [H][H] (hydrogen) ⇌ CC#CC(=S)Cc1ccc(N)cc1 + 2 O (water): reduction of the nitro group with hydrogen, -4.735, -4.604, 77.8
CC#CC(=S)Cc1ccc([N+](=O)[O-])cc1 + ClCl (chlorine) ⇌ CC#CC(=S)Cc1ccc([N+](=O)[O-])c(Cl)c1 + Cl (hydrogen chloride): chlorination of the aromatic ring, -0.970, -0.938, 15.8
CC#CC(=S)Cc1ccc([N+](=O)[O-])cc1 + ClCl (chlorine) ⇌ CC#CC(=S)C(Cl)c1ccc([N+](=O)[O-])cc1 + Cl (hydrogen chloride): chlorination of a saturated carbon, -1.144, -1.113, 18.8
CC#CC(=S)Cc1ccc([N+](=O)[O-])cc1 + O[N+](=O)[O-] (nitric acid) ⇌ CC#CC(=S)Cc1ccc([N+](=O)[O-])cc1[N+](=O)[O-] + O (water): nitration of the aromatic ring with nitric acid, -1.138, -1.037, 17.5
NCC1CCC(c2ccccc2)C1=O + CN (methylamine) ⇌ CN=C1C(CN)CCC1c1ccccc1 + O (water): imine formation with methylamine, -0.101, -0.031, 0.5
NCC1CCC(c2ccccc2)C1=O + O[N+](=O)[O-] (nitric acid) ⇌ NCC1CCC(c2ccccc2[N+](=O)[O-])C1=O + O (water): nitration of the aromatic ring with nitric acid, -1.265, -1.170, 19.8
NCC1CCC(c2ccccc2)C1=O + O[N+](=O)[O-] (nitric acid) ⇌ NCC1CCC(c2cccc([N+](=O)[O-])c2)C1=O + O (water): nitration of the aromatic ring with nitric acid, -1.349, -1.291, 21.8
NCC1CCC(c2ccccc2)C1=O + ClCl (chlorine) ⇌ NCC1CCC(c2ccccc2Cl)C1=O + Cl (hydrogen chloride): chlorination of the aromatic ring, -1.292, -1.252, 21.2
COC(=O)C1CCC(OC)CC1 + O (water) ⇌ CO (methanol) + COC1CCC(C(=O)O)CC1: hydrolysis of the C(=O)-O bond, 0.214, 0.159, -2.7
COC(=O)C1CCC(OC)CC1 + ClCl (chlorine) ⇌ COC(=O)C1CCC(OC)CC1Cl + Cl (hydrogen chloride): chlorination of a saturated carbon, -1.351, -1.317, 22.3
COC(=O)C1CCC(OC)CC1 + C (methane) ⇌ COC1CCC(C)CC1 + COC=O (methyl formate): exchange of groups with methane, 0.381, 0.295, -5.0
COC(=O)C1CCC(OC)CC1 + ClCl (chlorine) ⇌ COC(=O)C1CCC(OC)C(Cl)C1 + Cl (hydrogen chloride): chlorination of a saturated carbon, -1.347, -1.312, 22.2
CN(C)c1cc(C(=O)O)[nH]n1 + O[N+](=O)[O-] (nitric acid) ⇌ CN(C)c1n[nH]c(C(=O)O)c1[N+](=O)[O-] + O (water): nitration of the aromatic ring with nitric acid, -1.067, -0.951, 16.1
CN(C)c1cc(C(=O)O)[nH]n1 + CO (methanol) ⇌ COC(=O)c1cc(N(C)C)n[nH]1 + O (water): esterification with methanol, -0.222, -0.171, 2.9
CN(C)c1cc(C(=O)O)[nH]n1 + ClCl (chlorine) ⇌ CN(C)c1n[nH]c(C(=O)O)c1Cl + Cl (hydrogen chloride): chlorination of the aromatic ring, -1.016, -0.980, 16.6
CN(C)c1cc(C(=O)O)[nH]n1 + ClCl (chlorine) ⇌ CN(CCl)c1cc(C(=O)O)[nH]n1 + Cl (hydrogen chloride): chlorination of a saturated carbon, -1.432, -1.401, 23.7
C#CCCC(C)OP(=O)(OC)OC + [H][H] (hydrogen) ⇌ C=CCCC(C)OP(=O)(OC)OC: hydrogenation of the C#C bond to C=C, -1.711, -1.333, 22.5
C#CCCC(C)OP(=O)(OC)OC + ClCl (chlorine) ⇌ C#CCC(Cl)C(C)OP(=O)(OC)OC + Cl (hydrogen chloride): chlorination of a saturated carbon, -1.215, -1.177, 19.9
C#CCCC(C)OP(=O)(OC)OC + ClCl (chlorine) ⇌ C#CCCC(C)OP(=O)(OC)OCCl + Cl (hydrogen chloride): chlorination of a saturated carbon, -1.278, -1.208, 20.4
C#CCCC(C)OP(=O)(OC)OC + O (water) ⇌ C#CCCC(C)OP(=O)(O)OC + CO (methanol): hydrolysis of the phosphate, 0.049, 0.035, -0.6
CP(C)(=O)Cc1ccc(C#N)cc1 + ClCl (chlorine) ⇌ CP(C)(=O)Cc1ccc(C#N)cc1Cl + Cl (hydrogen chloride): chlorination of the aromatic ring, -1.255, -1.222, 20.7
CP(C)(=O)Cc1ccc(C#N)cc1 + O (water) ⇌ CP(C)(=O)Cc1ccc(C(N)=O)cc1: addition of water to the C≡N bond, -0.766, -0.269, 4.6
CP(C)(=O)Cc1ccc(C#N)cc1 + ClCl (chlorine) ⇌ CP(C)(=O)C(Cl)c1ccc(C#N)cc1 + Cl (hydrogen chloride): chlorination of a saturated carbon, -1.132, -1.099, 18.6
CP(C)(=O)Cc1ccc(C#N)cc1 + O[N+](=O)[O-] (nitric acid) ⇌ CP(C)(=O)Cc1ccc(C#N)c([N+](=O)[O-])c1 + O (water): nitration of the aromatic ring with nitric acid, -1.040, -0.968, 16.4
c1csc(-c2cccc3ccccc23)c1 (1-(2-thienyl)naphthalene) + O[N+](=O)[O-] (nitric acid) ⇌ O=[N+]([O-])c1ccc2c(-c3cccs3)cccc2c1 + O (water): nitration of the aromatic ring with nitric acid, -1.330, -1.267, 21.4
c1csc(-c2cccc3ccccc23)c1 (1-(2-thienyl)naphthalene) + ClCl (chlorine) ⇌ Clc1csc(-c2cccc3ccccc23)c1 + Cl (hydrogen chloride): chlorination of the aromatic ring, -1.207, -1.185, 20.0
c1csc(-c2cccc3ccccc23)c1 (1-(2-thienyl)naphthalene) + ClCl (chlorine) ⇌ Clc1cccc2cccc(-c3cccs3)c12 + Cl (hydrogen chloride): chlorination of the aromatic ring, -0.992, -0.965, 16.3
c1csc(-c2cccc3ccccc23)c1 (1-(2-thienyl)naphthalene) + O[N+](=O)[O-] (nitric acid) ⇌ O=[N+]([O-])c1cccc2cccc(-c3cccs3)c12 + O (water): nitration of the aromatic ring with nitric acid, -0.951, -0.872, 14.7
C=CC1CCCS1 + ClCl (chlorine) ⇌ C=CC1CCC(Cl)S1 + Cl (hydrogen chloride): chlorination of a saturated carbon, -1.311, -1.280, 21.6
C=CC1CCCS1 + C (methane) ⇌ C=C (ethylene) + CC1CCCS1: exchange of groups with methane, 0.233, 0.196, -3.3
C=CC1CCCS1 + C=CC=C (1,3-butadiene) ⇌ C1=CCC(C2CCCS2)CC1: Diels-Alder reaction with 1,3-butadiene, -1.722, -1.079, 18.2
C=CC1CCCS1 + Br (hydrogen bromide) ⇌ BrCCC1CCCS1: addition of hydrogen bromide to the C=C bond, -0.741, -0.266, 4.5
CCCSC#Cc1cccc(CC2CCCC(NC(C)=O)CC2)c1 + ClCl (chlorine) ⇌ CCCSC#Cc1cccc(CC2CCC(NC(C)=O)CC(Cl)C2)c1 + Cl (hydrogen chloride): chlorination of a saturated carbon, -1.306, -1.253, 21.2
CCCSC#Cc1cccc(CC2CCCC(NC(C)=O)CC2)c1 + ClCl (chlorine) ⇌ CCCSC#Cc1cccc(CC2CCCC(NC(C)=O)C(Cl)C2)c1 + Cl (hydrogen chloride): chlorination of a saturated carbon, -1.406, -1.342, 22.7
CCCSC#Cc1cccc(CC2CCCC(NC(C)=O)CC2)c1 + [H][H] (hydrogen) ⇌ CCCSC=Cc1cccc(CC2CCCC(NC(C)=O)CC2)c1: hydrogenation of the C#C bond to C=C, -1.712, -1.324, 22.4
CCCSC#Cc1cccc(CC2CCCC(NC(C)=O)CC2)c1 + ClCl (chlorine) ⇌ CCCSC#Cc1cccc(CC2CCCC(NC(C)=O)CC2)c1Cl + Cl (hydrogen chloride): chlorination of the aromatic ring, -1.265, -1.209, 20.4